# Enthalpies of homolysis, computed (isolated molecules, 298.15 K, ±0.02 eV)

## CC(Cl)Cc1ccccc1

{"bond": "C-C", "radicals_formed": "C[CH]Cl + benzyl radical ([CH2]c1ccccc1)", "enthalpy_of_homolysis_ev": 3.311}
{"bond": "C-Cl", "radicals_formed": "C[CH]Cc1ccccc1 + chlorine atom ([Cl])", "enthalpy_of_homolysis_ev": 3.726}
{"bond": "C-H", "radicals_formed": "CC(Cl)[CH]c1ccccc1 + hydrogen atom ([H])", "enthalpy_of_homolysis_ev": 3.843}
{"bond": "C-C", "radicals_formed": "methyl radical ([CH3]) + Cl[CH]Cc1ccccc1", "enthalpy_of_homolysis_ev": 3.875}
{"bond": "C-H", "radicals_formed": "C[C](Cl)Cc1ccccc1 + hydrogen atom ([H])", "enthalpy_of_homolysis_ev": 4.185}
{"bond": "C-H", "radicals_formed": "[CH2]C(Cl)Cc1ccccc1 + hydrogen atom ([H])", "enthalpy_of_homolysis_ev": 4.423}
{"bond": "C-C", "radicals_formed": "[CH2]C(C)Cl + phenyl radical ([c]1ccccc1)", "enthalpy_of_homolysis_ev": 4.460}
{"bond": "C-H", "radicals_formed": "CC(Cl)Cc1[c]cccc1 + hydrogen atom ([H])", "enthalpy_of_homolysis_ev": 4.879}
{"bond": "C-H", "radicals_formed": "CC(Cl)Cc1c[c]ccc1 + hydrogen atom ([H])", "enthalpy_of_homolysis_ev": 4.885}
{"bond": "C-H", "radicals_formed": "CC(Cl)Cc1cc[c]cc1 + hydrogen atom ([H])", "enthalpy_of_homolysis_ev": 4.900}

## CC(F)Cl

{"bond": "C-Cl", "radicals_formed": "C[CH]F + chlorine atom ([Cl])", "enthalpy_of_homolysis_ev": 3.707}
{"bond": "C-C", "radicals_formed": "methyl radical ([CH3]) + F[CH]Cl", "enthalpy_of_homolysis_ev": 4.038}
{"bond": "C-H", "radicals_formed": "C[C](F)Cl + hydrogen atom ([H])", "enthalpy_of_homolysis_ev": 4.253}
{"bond": "C-H", "radicals_formed": "[CH2]C(F)Cl + hydrogen atom ([H])", "enthalpy_of_homolysis_ev": 4.472}
{"bond": "C-F", "radicals_formed": "C[CH]Cl + fluorine atom ([F])", "enthalpy_of_homolysis_ev": 4.862}

## CC(=O)c1ccc2c(Cl)c[nH]c2c1

{"bond": "C-C", "radicals_formed": "methyl radical ([CH3]) + O=[C]c1ccc2c(Cl)c[nH]c2c1", "enthalpy_of_homolysis_ev": 3.679}
{"bond": "N-H", "radicals_formed": "CC(=O)c1ccc2c(c1)[N]C=C2Cl + hydrogen atom ([H])", "enthalpy_of_homolysis_ev": 3.898}
{"bond": "C-H", "radicals_formed": "[CH2]C(=O)c1ccc2c(Cl)c[nH]c2c1 + hydrogen atom ([H])", "enthalpy_of_homolysis_ev": 4.194}
{"bond": "C-C", "radicals_formed": "acetyl radical (C[C]=O) + Clc1c[nH]c2c[c]ccc12", "enthalpy_of_homolysis_ev": 4.302}
{"bond": "C-Cl", "radicals_formed": "CC(=O)c1ccc2[c]c[nH]c2c1 + chlorine atom ([Cl])", "enthalpy_of_homolysis_ev": 4.417}
{"bond": "C-H", "radicals_formed": "CC(=O)c1[c]cc2c(Cl)c[nH]c2c1 + hydrogen atom ([H])", "enthalpy_of_homolysis_ev": 4.874}
{"bond": "C-H", "radicals_formed": "CC(=O)c1[c]c2[nH]cc(Cl)c2cc1 + hydrogen atom ([H])", "enthalpy_of_homolysis_ev": 4.916}
{"bond": "C-H", "radicals_formed": "CC(=O)c1c[c]c2c(Cl)c[nH]c2c1 + hydrogen atom ([H])", "enthalpy_of_homolysis_ev": 4.958}
{"bond": "C-H", "radicals_formed": "CC(=O)c1ccc2c(Cl)[c][nH]c2c1 + hydrogen atom ([H])", "enthalpy_of_homolysis_ev": 5.242}